**Computed conformers (gas phase, atoms numbered as in the SMILES, hydrogens last, ±0.4 kJ/mol)**

Cc1ccc(CC(=N)c2ccc(C)cc2)cc1:

conformer,shape,ΔE (kJ/mol)
1,C4-C5-C6-C7 84°; C5-C6-C7-N8 -1°; C6-C7-C9-C10 -179°,0.0
2,C4-C5-C6-C7 89°; C5-C6-C7-N8 0°; C6-C7-C9-C10 -179°,0.1
3,C4-C5-C6-C7 -146°; C5-C6-C7-N8 -109°; C6-C7-C9-C10 -179°,4.1
4,C4-C5-C6-C7 36°; C5-C6-C7-N8 -108°; C6-C7-C9-C10 -4°,4.1
5,C4-C5-C6-C7 36°; C5-C6-C7-N8 -108°; C6-C7-C9-C10 -6°,4.3

CS(=O)(=O)CC(=S)CCl:

conformer,shape,ΔE (kJ/mol)
1,C1-S2-C5-C6 -73°; S2-C5-C6-S7 95°; C5-C6-C8-Cl9 -65°,0.0
2,C1-S2-C5-C6 177°; S2-C5-C6-S7 98°; C5-C6-C8-Cl9 -60°,7.6
3,C1-S2-C5-C6 98°; S2-C5-C6-S7 115°; C5-C6-C8-Cl9 -53°,11.2
4,C1-S2-C5-C6 55°; S2-C5-C6-S7 -118°; C5-C6-C8-Cl9 -113°,14.3